## Isomers (computed, gas phase, 298.15 K)

### C13H17N (±1 kJ/mol)

{"isomer": "NC[C@@H]1C=CCC[C@H]1c1ccccc1", "relative_enthalpy_kj_per_mol": 0}
{"isomer": "NC[C@@H]1C=CCC[C@@H]1c1ccccc1", "relative_enthalpy_kj_per_mol": 7}

### C8H10O2 (±0.8 kJ/mol)

{"isomer": "C#C[C@@]1(C)CC[C@H]1OC=O", "relative_enthalpy_kj_per_mol": 0}
{"isomer": "C#C[C@@]1(C)CC[C@@H]1OC=O", "relative_enthalpy_kj_per_mol": 2}

### C12H9NO2 (±3 kJ/mol)

{"isomer": "O=C(O)c1cccc(-c2ccncc2)c1", "relative_enthalpy_kj_per_mol": 0}
{"isomer": "C#Cc1cc2cccc(C(=O)OC)c2[nH]1", "relative_enthalpy_kj_per_mol": 162}
{"isomer": "COc1ccc(-c2ccc(C#N)o2)cc1", "relative_enthalpy_kj_per_mol": 181}
{"isomer": "C#Cc1cc2cccc(OC(C)=O)c2[nH]1", "relative_enthalpy_kj_per_mol": 188}
{"isomer": "C#Cc1ccc2cc(NC(C)=O)oc2c1", "relative_enthalpy_kj_per_mol": 193}
{"isomer": "O=NOc1ccc(-c2ccccc2)cc1", "relative_enthalpy_kj_per_mol": 303}
{"isomer": "CC#Cc1cc(Oc2ccccc2)no1", "relative_enthalpy_kj_per_mol": 397}
{"isomer": "C#CCC=C=Cc1ccc([N+](=O)[O-])cc1", "relative_enthalpy_kj_per_mol": 634}

### C8H13O2P (±0.9 kJ/mol)

{"isomer": "CC(=O)/C=C/C(=O)CP(C)C", "relative_enthalpy_kj_per_mol": 0}
{"isomer": "CC(=O)/C=C\\C(=O)CP(C)C", "relative_enthalpy_kj_per_mol": 15}

### C13H12 (±1 kJ/mol)

{"isomer": "C=C/C=C/c1cccc(C#CC)c1", "relative_enthalpy_kj_per_mol": 0}
{"isomer": "C=C/C=C\\c1cccc(C#CC)c1", "relative_enthalpy_kj_per_mol": 10}

### C12H14BrF4N5OS (±1.4 kJ/mol)

{"isomer": "N[C@@]1(N(CF)CC(F)F)C[C@@]2(/N=C/c3nnco3)S[C@H]2[C@H](Br)[C@H]1F", "relative_enthalpy_kj_per_mol": 0}
{"isomer": "N[C@@]1(N(CF)CC(F)F)C[C@@]2(/N=C\\c3nnco3)S[C@@H]2[C@@H](Br)[C@H]1F", "relative_enthalpy_kj_per_mol": 149}
{"isomer": "N[C@@]1(N(CF)CC(F)F)C[C@@]2(/N=C\\c3nnco3)S[C@@H]2[C@@H](Br)[C@@H]1F", "relative_enthalpy_kj_per_mol": 154}
{"isomer": "N[C@@]1(N(CF)CC(F)F)C[C@@]2(/N=C/c3nnco3)S[C@@H]2[C@H](Br)[C@@H]1F", "relative_enthalpy_kj_per_mol": 162}

### C18H29NO2 (±1.3 kJ/mol)

{"isomer": "O=C(C[C@@H]1CCCC[C@@H]1/C=N/O)[C@@H]1C[C@H]2CCCC[C@H]2C1", "relative_enthalpy_kj_per_mol": 0}
{"isomer": "O=C(C[C@@H]1CCCC[C@@H]1/C=N/O)C1C[C@@H]2CCCC[C@H]2C1", "relative_enthalpy_kj_per_mol": 5}
{"isomer": "O=C(C[C@@H]1CCCC[C@@H]1/C=N/O)[C@H]1C[C@H]2CCCC[C@H]2C1", "relative_enthalpy_kj_per_mol": 10}
{"isomer": "O=C(C[C@@H]1CCCC[C@@H]1/C=N\\O)[C@H]1C[C@H]2CCCC[C@H]2C1", "relative_enthalpy_kj_per_mol": 20}

### C3H6ClNO4 (±1.7 kJ/mol)

{"isomer": "CO[C@@](O)(Cl)C[N+](=O)[O-]", "relative_enthalpy_kj_per_mol": 0}
{"isomer": "O=[N+]([O-])COCOCCl", "relative_enthalpy_kj_per_mol": 60}
{"isomer": "O=[N+]([O-])OC[C@@H](O)CCl", "relative_enthalpy_kj_per_mol": 110}